Calculated isomers (isolated molecules, 298.15 K, ±1 kJ/mol):

C14H23BrFN3O2S2:

| isomer | relative enthalpy (kJ/mol) |
| --- | --- |
| N[C@]12C[C@H](Br)[C@@H](C(=O)NC3(S)CCCC3)[C@@H]1[C@@](N)(F)S[C@@H]2CO | 22.6 |
| N[C@]12C[C@H](Br)[C@@H](C(=O)NC3(S)CCCC3)[C@@H]1[C@@](N)(F)S[C@H]2CO | 16.5 |
| N[C@]12C[C@H](Br)[C@@H](C(=O)NC3(S)CCCC3)[C@H]1[C@@](N)(F)S[C@@H]2CO | 8.7 |
| N[C@]12C[C@@H](Br)[C@H](C(=O)NC3(S)CCCC3)[C@H]1[C@@](N)(F)S[C@H]2CO | 0.0 |

C7H11NO2:

| isomer | relative enthalpy (kJ/mol) |
| --- | --- |
| C=C(C)[C@H]1NC(=O)[C@H]1OC | 3.9 |
| C=C(C)[C@H]1NC(=O)[C@@H]1OC | 0.0 |

C9H18FNO2:

| isomer | relative enthalpy (kJ/mol) |
| --- | --- |
| CC(C)(C)NCO[C@H]1CC[C@@]1(O)F | 11.9 |
| CC(C)(C)NCO[C@H]1CC[C@]1(O)F | 0.0 |